## Calculated vibrations (gas phase, harmonic)

### O=C(N[C@@H]1C[C@H]2CCCC[C@H]2N1)c1ccccc1, C15H20N2O

Frequencies (harmonic, cm-1): 24, 29, 48, 71, 101, 140, 168, 204, 222, 234, 284, 343, 349, 384, 402, 410, 428, 444, 488, 502, 544, 619, 625, 660, 687, 702, 720, 769, 785, 801, 816, 847, 862, 872, 878, 882, 920, 934, 947, 954, 980, 995, 1013, 1017, 1032, 1037, 1050, 1059, 1072, 1091, 1100, 1111, 1122, 1149, 1162, 1174, 1180, 1200, 1207, 1245, 1264, 1272, 1284, 1296, 1315, 1324, 1330, 1351, 1354, 1370, 1377, 1383, 1391, 1393, 1406, 1411, 1446, 1479, 1484, 1487, 1494, 1496, 1505, 1518, 1546, 1628, 1652, 1720, 2934, 3011, 3022, 3027, 3039, 3046, 3058, 3066, 3073, 3078, 3080, 3089, 3107, 3176, 3186, 3197, 3207, 3214, 3550, 3649
Zero-point energy: 872.6 kJ/mol
Entropy at 298.15 K (vibrations below 60 cm^-1 counted as 60): 520.0 J/(mol K)
Rotational constants (GHz): 1.274, 0.175, 0.171

### O=C(N[C@@H]1C[C@@H]2CCCC[C@@H]2O1)[C@H]1S[C@@H]2CNCC[C@@H]12, C15H24N2O2S

Frequencies (harmonic, cm-1): 12, 29, 36, 55, 86, 104, 146, 158, 179, 196, 222, 284, 298, 307, 323, 334, 344, 365, 414, 417, 424, 452, 474, 478, 512, 551, 586, 620, 627, 696, 728, 744, 766, 786, 792, 814, 819, 839, 846, 870, 877, 911, 913, 923, 950, 974, 977, 988, 1006, 1013, 1043, 1057, 1065, 1079, 1091, 1104, 1107, 1112, 1120, 1144, 1152, 1155, 1164, 1184, 1191, 1218, 1225, 1228, 1243, 1253, 1265, 1274, 1287, 1300, 1310, 1320, 1329, 1334, 1351, 1352, 1358, 1373, 1374, 1382, 1386, 1389, 1394, 1405, 1408, 1415, 1423, 1478, 1484, 1492, 1493, 1494, 1495, 1498, 1505, 1506, 1542, 1714, 2987, 3016, 3021, 3028, 3032, 3033, 3036, 3037, 3043, 3046, 3054, 3057, 3073, 3079, 3082, 3085, 3090, 3095, 3101, 3106, 3119, 3129, 3521, 3584
Zero-point energy: 1015.5 kJ/mol
Entropy at 298.15 K (vibrations below 60 cm^-1 counted as 60): 567.8 J/(mol K)
Rotational constants (GHz): 0.637, 0.161, 0.153

### O=C(N[C@@H]1C[C@@H]2CCCC[C@H]2O1)[C@@H]1S[C@@H]2CNCC[C@H]21, C15H24N2O2S

Frequencies (harmonic, cm-1): 20, 26, 40, 76, 90, 107, 152, 166, 192, 195, 229, 281, 297, 306, 321, 347, 350, 379, 401, 406, 447, 454, 473, 492, 505, 537, 575, 594, 604, 658, 722, 728, 748, 789, 804, 813, 848, 849, 851, 872, 883, 902, 918, 939, 946, 956, 968, 981, 1007, 1024, 1061, 1070, 1078, 1085, 1095, 1108, 1120, 1130, 1142, 1148, 1158, 1162, 1168, 1175, 1179, 1218, 1232, 1236, 1247, 1274, 1274, 1278, 1293, 1295, 1315, 1320, 1329, 1346, 1347, 1352, 1354, 1359, 1374, 1380, 1381, 1389, 1391, 1413, 1418, 1422, 1436, 1485, 1491, 1492, 1495, 1497, 1498, 1500, 1505, 1509, 1570, 1737, 2995, 3001, 3012, 3021, 3028, 3028, 3030, 3033, 3037, 3037, 3047, 3065, 3076, 3079, 3080, 3084, 3091, 3093, 3101, 3102, 3108, 3136, 3524, 3582
Zero-point energy: 1016.7 kJ/mol
Entropy at 298.15 K (vibrations below 60 cm^-1 counted as 60): 564.7 J/(mol K)
Rotational constants (GHz): 0.694, 0.145, 0.131

### O=C(N[C@@H]1C[C@H]2CCCC[C@@H]2O1)[C@@H]1S[C@@H]2CNCC[C@@H]21, C15H24N2O2S

Frequencies (harmonic, cm-1): 14, 24, 43, 61, 80, 120, 128, 143, 180, 197, 215, 266, 283, 298, 324, 341, 358, 371, 424, 426, 432, 463, 474, 488, 492, 529, 596, 602, 617, 643, 704, 732, 785, 795, 804, 808, 829, 847, 855, 878, 879, 904, 921, 937, 958, 963, 981, 984, 1004, 1024, 1047, 1058, 1067, 1076, 1088, 1093, 1101, 1113, 1130, 1146, 1151, 1171, 1174, 1180, 1214, 1224, 1230, 1237, 1253, 1262, 1272, 1275, 1279, 1293, 1298, 1321, 1336, 1338, 1346, 1350, 1351, 1357, 1371, 1374, 1380, 1389, 1401, 1407, 1408, 1414, 1431, 1477, 1483, 1491, 1493, 1497, 1498, 1500, 1504, 1509, 1541, 1716, 2959, 2996, 3017, 3021, 3024, 3028, 3028, 3034, 3038, 3054, 3055, 3067, 3079, 3082, 3082, 3082, 3086, 3087, 3090, 3092, 3096, 3132, 3498, 3611
Zero-point energy: 1014.9 kJ/mol
Entropy at 298.15 K (vibrations below 60 cm^-1 counted as 60): 569.9 J/(mol K)
Rotational constants (GHz): 0.521, 0.177, 0.161

### O=C(N[C@@H]1C[C@@H]2CCCN[C@@H]2CS1)[C@@H]1CCC[C@@H]2NCC[C@@H]2CO1, C18H31N3O2S

Frequencies (harmonic, cm-1): 14, 20, 30, 54, 70, 81, 99, 138, 147, 155, 196, 201, 206, 218, 258, 271, 290, 299, 322, 326, 344, 366, 368, 381, 388, 433, 441, 456, 489, 497, 512, 530, 533, 560, 574, 595, 643, 651, 674, 685, 743, 747, 766, 791, 807, 820, 851, 869, 876, 880, 894, 908, 915, 929, 948, 960, 967, 971, 979, 982, 1017, 1027, 1030, 1046, 1053, 1067, 1076, 1088, 1098, 1104, 1109, 1128, 1137, 1144, 1150, 1152, 1157, 1176, 1178, 1194, 1206, 1229, 1236, 1238, 1249, 1261, 1272, 1278, 1290, 1291, 1302, 1303, 1306, 1323, 1326, 1333, 1344, 1348, 1360, 1360, 1366, 1370, 1371, 1374, 1379, 1385, 1388, 1396, 1402, 1404, 1410, 1421, 1422, 1474, 1479, 1480, 1487, 1488, 1488, 1493, 1496, 1501, 1502, 1512, 1515, 1520, 1569, 1733, 3004, 3010, 3012, 3016, 3018, 3019, 3021, 3024, 3026, 3029, 3032, 3036, 3038, 3041, 3043, 3062, 3063, 3072, 3074, 3074, 3075, 3088, 3092, 3098, 3102, 3107, 3112, 3134, 3494, 3497, 3620
Zero-point energy: 1292.3 kJ/mol
Entropy at 298.15 K (vibrations below 60 cm^-1 counted as 60): 640.0 J/(mol K)
Rotational constants (GHz): 0.568, 0.088, 0.085

### O=C(N[C@@H]1C[C@@H]2CCCN[C@@H]2CS1)[C@H]1CCC[C@H]2NCC[C@H]2CO1, C18H31N3O2S

Frequencies (harmonic, cm-1): 10, 18, 29, 36, 44, 81, 93, 127, 134, 153, 154, 171, 193, 210, 244, 258, 301, 314, 316, 330, 342, 354, 375, 384, 398, 428, 446, 459, 467, 490, 502, 520, 544, 584, 591, 618, 638, 656, 694, 699, 720, 730, 772, 776, 821, 822, 844, 857, 868, 878, 904, 908, 920, 937, 940, 953, 961, 981, 985, 1000, 1005, 1015, 1030, 1054, 1060, 1073, 1077, 1087, 1093, 1098, 1118, 1125, 1138, 1142, 1154, 1163, 1165, 1170, 1185, 1190, 1198, 1210, 1219, 1226, 1250, 1260, 1271, 1280, 1284, 1291, 1293, 1298, 1311, 1315, 1322, 1332, 1336, 1342, 1346, 1358, 1364, 1369, 1371, 1379, 1385, 1389, 1390, 1394, 1399, 1406, 1411, 1414, 1434, 1458, 1464, 1477, 1482, 1485, 1489, 1492, 1492, 1499, 1499, 1503, 1529, 1536, 1556, 1745, 2980, 2994, 2994, 3006, 3010, 3015, 3018, 3021, 3023, 3024, 3032, 3034, 3037, 3048, 3055, 3060, 3065, 3068, 3074, 3078, 3081, 3086, 3087, 3089, 3090, 3099, 3113, 3118, 3505, 3556, 3609
Zero-point energy: 1290.5 kJ/mol
Entropy at 298.15 K (vibrations below 60 cm^-1 counted as 60): 648.4 J/(mol K)
Rotational constants (GHz): 0.499, 0.083, 0.080